Interaction energies of C#CCSC and dimethyl ether, COC, S···C, computed (isolated molecules, molecules kept rigid in the shapes that they have in contact, zero with the same shapes far apart, ±0.1 kcal/mol)

distance (Å): energy (kcal/mol)
3.45: -2.0
3.65: -3.9
3.85: -4.3
4.05: -4.1
4.25: -3.6
4.55: -2.8
4.85: -2.0
5.35: -1.2
5.85: -0.8
6.85: -0.3
7.85: -0.2
9.85: -0.1